# Proton affinities, calculated (gas phase, 298.15 K, from a machine-learned potential, ±0.02 eV)

## N#CC1COC(C2CC2)C1

ion formed: atom; proton affinity (eV)
- N#CC1C[OH+]C(C2CC2)C1: O; 8.437
- [NH+]#CC1COC(C2CC2)C1: N; 8.372

## ClCc1ccncc1

- ClCc1cc[nH+]cc1: N; 9.607

## Cc1occc1O

- Cc1occc1[OH2+]: O; 7.660

## CSN1CCC(N(C)C)C1

- CSN1CCC([NH+](C)C)C1: N; 10.136
- CS[NH+]1CCC(N(C)C)C1: N; 9.884
- C[SH+]N1CCC(N(C)C)C1: S; 9.045

## c1cncc(OCC2CCCN2)c1

- c1c[nH+]cc(OCC2CCCN2)c1: N; 10.019
- c1cncc(OCC2CCC[NH2+]2)c1: N; 9.904

## COc1cccc(SC)n1

- COc1cccc(SC)[nH+]1: N; 9.746
- COc1cccc([SH+]C)n1: S; 8.731
- C[OH+]c1cccc(SC)n1: O; 8.134

## CC(=O)CSC(C)=O

- CC(=O)CSC(C)=[OH+]: O; 9.009
- CC(=O)SCC(C)=[OH+]: O; 8.990
- CC(=O)C[SH+]C(C)=O: S; 8.389

## CC(=O)OCO[SiH2]S(C)=O

- CC(=O)OCO[SiH2]S(C)=[OH+]: O; 9.850

## COCC(C)OC(=O)COC(F)(F)F

- COCC(C)OC(=[OH+])COC(F)(F)F: O; 9.043
- C[OH+]CC(C)OC(=O)COC(F)(F)F: O; 9.033

## O=C1CC(Cl)CN1F

- [OH+]=C1CC(Cl)CN1F: O; 8.621